Distorted molecules: computed positions (Å) and forces (eV/Å, ±0.009); atoms in the order of the SMILES, hydrogens last

**O=[N+]([O-])CC#CC1CCC1**

Energy above the relaxed shape: 1.42 eV

O1: at (0.81, -2.25, 3.28); force (0.62, 0.45, 0.03)
N2: at (1.63, -1.42, 2.91); force (-1.41, 0.13, -0.07)
O3: at (1.97, -0.42, 3.53); force (0.16, -0.56, -0.39)
C4: at (2.15, -1.60, 1.50); force (-2.22, -3.76, -0.56)
C5: at (1.28, -0.99, 0.47); force (8.54, -6.71, 10.14)
C6: at (0.68, -0.42, -0.26); force (-7.71, 7.15, -8.29)
C7: at (-0.17, 0.34, -1.13); force (-0.32, -1.16, -4.09)
C8: at (-1.72, 0.02, -1.24); force (0.25, -0.65, 1.88)
C9: at (-1.97, 1.50, -1.50); force (2.72, -0.45, -2.71)
C10: at (-0.55, 1.82, -0.98); force (0.70, 0.06, -0.07)
H11: at (3.14, -1.33, 1.56); force (1.86, 1.03, -0.45)
H12: at (2.11, -2.78, 1.35); force (0.15, 2.46, 0.39)
H13: at (0.23, 0.13, -2.22); force (-0.58, 0.70, 1.92)
H14: at (-2.13, -0.71, -1.96); force (0.49, 0.21, 0.31)
H15: at (-2.03, -0.26, -0.19); force (-0.07, 0.21, -1.07)
H16: at (-1.98, 1.70, -2.60); force (-0.29, -0.18, 0.85)
H17: at (-2.77, 1.94, -1.04); force (-2.07, 1.26, 1.17)
H18: at (-0.60, 2.06, 0.06); force (0.08, 0.30, 0.68)
H19: at (0.14, 2.54, -1.49); force (-0.91, -0.48, 0.32)

Bond to hydrogen, length, relaxed length, force on H away from its neighbour:
C4–H11 1.03 1.09 2.04
C4–H12 1.19 1.09 -2.49
C7–H13 1.18 1.08 -2.09
C8–H14 1.10 1.09 -0.52
C8–H15 1.13 1.09 -1.03
C9–H16 1.12 1.10 -0.87
C9–H17 1.02 1.08 2.69
C10–H18 1.07 1.09 0.73
C10–H19 1.12 1.09 -1.01

**COC(=O)CC(=O)/N=C/C1CCC1**

Energy above the relaxed shape: 3.59 eV

C1: at (2.33, -1.56, 3.11); force (-5.03, 5.83, -3.52)
O2: at (2.45, -1.70, 1.66); force (0.93, -2.76, 2.21)
C3: at (2.10, -0.68, 0.94); force (3.34, -5.66, -4.41)
O4: at (1.74, 0.31, 1.32); force (-3.17, 7.63, 2.96)
C5: at (2.45, -1.02, -0.51); force (2.68, 3.53, -0.72)
C6: at (1.95, 0.14, -1.48); force (-10.03, -11.38, 10.49)
O7: at (2.56, 0.78, -2.08); force (9.80, 10.26, -9.52)
N8: at (0.51, 0.06, -1.50); force (-2.14, 4.15, 1.24)
C9: at (-0.11, 1.21, -1.08); force (0.62, -5.32, -3.01)
C10: at (-1.60, 1.36, -1.13); force (2.15, -4.70, 0.06)
C11: at (-2.43, 0.08, -1.69); force (1.08, 0.77, 2.95)
C12: at (-3.42, 0.45, -0.48); force (1.05, -3.62, 1.29)
C13: at (-2.21, 1.22, 0.24); force (-5.65, 3.79, -3.20)
H14: at (2.68, -2.35, 3.56); force (1.95, -4.48, 2.22)
H15: at (1.18, -1.38, 3.26); force (2.23, -0.64, 0.29)
H16: at (2.79, -0.62, 3.38); force (0.30, -0.08, 0.30)
H17: at (2.03, -1.91, -0.79); force (-0.76, -2.11, -0.66)
H18: at (3.62, -1.00, -0.68); force (-2.16, -0.40, 0.71)
H19: at (0.46, 2.02, -0.78); force (1.34, 1.72, 0.84)
H20: at (-1.85, 2.17, -1.69); force (-0.86, 2.61, -1.08)
H21: at (-2.74, 0.08, -2.70); force (-0.73, 0.46, -1.09)
H22: at (-1.89, -0.88, -1.55); force (-0.21, 0.74, 0.31)
H23: at (-3.85, -0.50, 0.14); force (0.94, 2.19, -1.46)
H24: at (-4.25, 1.00, -0.83); force (-0.64, 0.97, -0.05)
H25: at (-1.78, 0.61, 0.89); force (2.31, -2.47, 2.75)
H26: at (-2.57, 2.20, 0.67); force (0.66, -1.01, 0.11)

Bond to hydrogen, length, relaxed length, force on H away from its neighbour:
C1–H14 0.97 1.09 5.36
C1–H15 1.17 1.08 -2.25
C1–H16 1.08 1.09 0.13
C5–H17 1.02 1.09 2.33
C5–H18 1.18 1.09 -2.25
C9–H19 1.03 1.09 2.33
C10–H20 1.02 1.10 2.89
C11–H21 1.06 1.09 1.26
C11–H22 1.11 1.10 -0.70
C12–H23 1.21 1.08 -2.79
C12–H24 1.06 1.08 1.03
C13–H25 0.99 1.08 4.33
C13–H26 1.13 1.09 -1.05

**C[S@@](=O)COC(=O)OC[SiH3]**

Energy above the relaxed shape: 1.40 eV

C1: at (1.69, -0.07, -2.68); force (1.43, -0.59, 0.63)
S2: at (0.34, 1.03, -2.32); force (-2.17, -1.80, 1.02)
O3: at (-0.80, 0.15, -1.71); force (2.21, 1.69, -1.31)
C4: at (1.11, 1.81, -0.88); force (-1.46, 0.56, 1.19)
O5: at (1.18, 0.72, 0.14); force (6.08, 2.85, -6.17)
C6: at (0.24, 0.64, 0.90); force (-8.62, 3.09, 4.48)
O7: at (-0.71, 1.47, 1.08); force (2.54, -1.80, -0.68)
O8: at (0.35, -0.43, 1.58); force (1.83, -2.20, 0.30)
C9: at (-0.66, -0.84, 2.43); force (-2.96, 1.14, 1.23)
Si10: at (-2.17, -1.64, 1.47); force (1.68, 1.07, -0.12)
H11: at (2.59, 0.52, -2.96); force (-0.70, -0.24, -0.08)
H12: at (1.98, -0.66, -1.77); force (-0.66, 0.50, -0.88)
H13: at (1.40, -0.75, -3.49); force (-0.01, 0.26, 0.23)
H14: at (2.10, 2.24, -1.12); force (-0.41, -0.60, 0.43)
H15: at (0.35, 2.64, -0.56); force (1.47, -1.67, -0.17)
H16: at (-0.25, -1.62, 3.07); force (0.13, 0.32, 0.19)
H17: at (-1.05, 0.09, 3.02); force (0.72, -1.93, -0.81)
H18: at (-3.12, -1.94, 2.46); force (-1.08, -0.26, 0.95)
H19: at (-1.71, -2.88, 0.88); force (0.15, -0.45, -0.32)
H20: at (-2.65, -0.70, 0.45); force (-0.17, 0.03, -0.14)

Bond to hydrogen, length, relaxed length, force on H away from its neighbour:
C1–H11 1.11 1.09 -0.67
C1–H12 1.12 1.09 -1.15
C1–H13 1.10 1.09 -0.33
C4–H14 1.11 1.08 -0.69
C4–H15 1.17 1.08 -2.19
C9–H16 1.09 1.09 -0.07
C9–H17 1.17 1.09 -2.19
Si10–H18 1.40 1.47 1.46
Si10–H19 1.45 1.47 0.56
Si10–H20 1.47 1.47 0.17

**NC(=O)[C@@H]1NC(=O)[C@H]1CO**

Energy above the relaxed shape: 1.44 eV

N1: at (-1.53, 2.27, 0.25); force (-1.56, 0.56, 2.75)
C2: at (-0.99, 1.56, -0.72); force (2.13, 3.16, -1.85)
O3: at (-0.56, 2.14, -1.73); force (-0.70, -0.80, -0.01)
C4: at (-0.58, 0.20, -0.49); force (-0.53, -0.25, 5.44)
N5: at (-1.20, -0.42, 0.80); force (1.73, 0.87, -1.19)
C6: at (0.03, -0.87, 1.30); force (-1.59, 3.19, -2.34)
O7: at (0.34, -1.66, 2.11); force (0.63, -1.62, 1.68)
C8: at (0.77, 0.02, 0.25); force (-0.49, -5.44, -1.94)
C9: at (1.67, -1.05, -0.49); force (3.31, 3.48, -2.67)
O10: at (1.15, -2.25, -0.93); force (-0.27, 1.87, -2.00)
H11: at (-1.73, 1.83, 1.15); force (0.07, 0.23, -0.76)
H12: at (-1.67, 3.28, 0.20); force (0.26, -0.77, -0.43)
H13: at (-0.82, -0.33, -1.31); force (0.09, -2.05, -2.45)
H14: at (-2.09, -0.84, 0.84); force (-1.41, -1.09, 0.22)
H15: at (1.32, 0.81, 0.58); force (1.21, 2.17, 0.64)
H16: at (2.03, -0.57, -1.50); force (-0.86, -0.38, 1.70)
H17: at (2.69, -1.11, 0.00); force (-1.42, -0.45, 0.13)
H18: at (1.05, -2.75, -0.19); force (-0.61, -2.67, 3.09)

Bond to hydrogen, length, relaxed length, force on H away from its neighbour:
N1–H11 1.02 1.01 -0.78
N1–H12 1.02 1.00 -0.78
C4–H13 1.01 1.09 3.06
N5–H14 0.98 1.01 1.75
C8–H15 1.02 1.09 2.55
C9–H16 1.17 1.09 -1.88
C9–H17 1.13 1.09 -1.20
O10–H18 0.90 0.96 4.10

**C=CC[C@@H]1C[C@@H]1N**

Energy above the relaxed shape: 1.24 eV

C1: at (-1.60, 0.45, -1.65); force (-4.67, -4.04, 0.22)
C2: at (-0.59, 1.09, -1.30); force (5.19, 7.49, -5.54)
C3: at (0.33, 1.25, -0.23); force (0.51, -0.95, 2.46)
C4: at (-0.16, 0.35, 0.88); force (0.45, -0.12, 0.82)
C5: at (0.82, -0.23, 1.87); force (-0.03, -0.05, 0.12)
C6: at (0.17, -1.12, 0.85); force (0.00, 0.03, -0.01)
N7: at (1.00, -1.59, -0.23); force (-0.02, 0.01, -0.03)
H8: at (-2.16, 0.50, -2.57); force (0.32, 0.24, 0.04)
H9: at (-1.93, -0.25, -0.90); force (-0.66, -0.49, -0.11)
H10: at (-0.24, 1.92, -2.24); force (-0.82, -2.07, 2.43)
H11: at (1.34, 0.96, -0.51); force (-0.14, -0.02, -0.18)
H12: at (0.39, 2.28, 0.14); force (-0.18, -0.02, -0.23)
H13: at (-1.14, 0.59, 1.27); force (0.02, 0.01, -0.02)
H14: at (1.86, -0.01, 1.70); force (-0.02, 0.01, 0.00)
H15: at (0.52, -0.32, 2.90); force (0.02, -0.03, 0.02)
H16: at (-0.60, -1.78, 1.22); force (0.01, 0.02, -0.01)
H17: at (0.45, -1.77, -1.06); force (0.01, -0.02, 0.02)
H18: at (1.48, -2.44, 0.03); force (0.01, -0.01, 0.00)

Bond to hydrogen, length, relaxed length, force on H away from its neighbour:
C1–H8 1.08 1.08 -0.19
C1–H9 1.08 1.08 0.44
C2–H10 1.30 1.08 -3.29
C3–H11 1.09 1.09 -0.08
C3–H12 1.10 1.10 -0.11
C4–H13 1.08 1.08 -0.02
C5–H14 1.08 1.08 -0.02
C5–H15 1.08 1.08 0.02
C6–H16 1.08 1.08 -0.02
N7–H17 1.01 1.01 -0.02
N7–H18 1.01 1.01 0.01

**C[S@@](=O)c1ccc(C(F)(F)F)o1**

Energy above the relaxed shape: 2.60 eV

C1: at (-2.08, 1.89, 0.35); force (0.36, 1.28, -1.52)
S2: at (-1.08, 1.26, 1.59); force (-5.13, -4.64, 4.01)
O3: at (-2.46, 0.13, 2.30); force (3.34, 2.78, -1.00)
C4: at (-0.38, -0.08, 0.79); force (0.84, 0.62, -0.37)
C5: at (-0.39, -1.44, 0.73); force (-0.30, 0.00, 0.22)
C6: at (0.70, -1.79, -0.13); force (-0.13, 0.14, 0.09)
C7: at (1.27, -0.62, -0.50); force (0.09, 0.23, -0.12)
C8: at (2.42, -0.30, -1.39); force (0.06, 0.00, -0.08)
F9: at (2.04, 0.44, -2.44); force (-0.01, -0.02, 0.03)
F10: at (2.96, -1.43, -1.85); force (0.00, 0.00, 0.00)
F11: at (3.37, 0.38, -0.76); force (-0.03, -0.02, 0.01)
O12: at (0.63, 0.45, 0.06); force (1.10, -0.75, -0.89)
H13: at (-2.75, 2.65, 0.76); force (0.15, -0.04, 0.17)
H14: at (-2.63, 1.19, -0.27); force (0.22, -0.29, 0.45)
H15: at (-1.26, 2.36, -0.20); force (-0.54, 0.65, -1.02)
H16: at (-1.08, -2.08, 1.23); force (0.01, 0.06, 0.01)
H17: at (1.02, -2.77, -0.44); force (-0.02, -0.01, 0.02)

Bond to hydrogen, length, relaxed length, force on H away from its neighbour:
C1–H13 1.09 1.09 -0.06
C1–H14 1.08 1.08 -0.18
C1–H15 1.09 1.09 0.39
C5–H16 1.07 1.07 -0.04
C6–H17 1.08 1.08 0.00